Computed conformers (isolated molecules, atoms numbered as in the SMILES, hydrogens last, from a machine-learned potential, ±0.4 kJ/mol)

COc1ccc(B(O)O)c(C(C)=O)c1

conformer  shape                                                                                                                             relative energy (kJ/mol)
1          C1-O2-C3-C4 -179°; C5-C6-B7-O8 -162°; C6-B7-O8-H20 -3°; C6-B7-O9-H21 -178°; C6-C10-C11-C12 156°; hydrogen bond O8-H···O13 1.69 Å  0.00
2          C1-O2-C3-C4 0°; C5-C6-B7-O8 86°; C6-B7-O8-H20 -178°; C6-B7-O9-H21 -13°; C6-C10-C11-C12 176°                                       10.68
3          C1-O2-C3-C4 -180°; C5-C6-B7-O8 84°; C6-B7-O8-H20 -179°; C6-B7-O9-H21 180°; C6-C10-C11-C12 -180°                                   22.81
4          C1-O2-C3-C4 0°; C5-C6-B7-O8 -4°; C6-B7-O8-H20 179°; C6-B7-O9-H21 176°; C6-C10-C11-C12 85°                                         33.44

COc1ccc(Br)c2c1[C@@H]1[C@@H](F)[C@@H]([C@@H](O)C3CCCC3)S[C@H]1CC2

conformer  shape                                                                              relative energy (kJ/mol)
1          C1-O2-C3-C4 3°; C11-C13-C14-O15 71°; C13-C14-O15-H34 -53°; C13-C14-C16-C17 57°     0.00
2          C1-O2-C3-C4 1°; C11-C13-C14-O15 -176°; C13-C14-O15-H34 -54°; C13-C14-C16-C17 -60°  2.43
3          C1-O2-C3-C4 2°; C11-C13-C14-O15 -176°; C13-C14-O15-H34 -55°; C13-C14-C16-C17 -59°  2.48
4          C1-O2-C3-C4 1°; C11-C13-C14-O15 -176°; C13-C14-O15-H34 -53°; C13-C14-C16-C17 176°  3.52
5          C1-O2-C3-C4 9°; C11-C13-C14-O15 65°; C13-C14-O15-H34 59°; C13-C14-C16-C17 60°      6.49

COc1ccc(Br)c2c1[C@@H]1[C@@H](F)[C@@H]([C@H](O)C3CCCC3)S[C@H]1CC2

conformer  shape                                                                             relative energy (kJ/mol)
1          C1-O2-C3-C4 2°; C11-C13-C14-O15 -50°; C13-C14-O15-H34 73°; C13-C14-C16-C17 174°   0.00
2          C1-O2-C3-C4 2°; C11-C13-C14-O15 -56°; C13-C14-O15-H34 74°; C13-C14-C16-C17 60°    0.92
3          C1-O2-C3-C4 6°; C11-C13-C14-O15 -71°; C13-C14-O15-H34 62°; C13-C14-C16-C17 177°   5.10
4          C1-O2-C3-C4 83°; C11-C13-C14-O15 -50°; C13-C14-O15-H34 72°; C13-C14-C16-C17 -69°  5.48
5          C1-O2-C3-C4 9°; C11-C13-C14-O15 61°; C13-C14-O15-H34 59°; C13-C14-C16-C17 -169°   10.06